# Reaction enthalpies from bond strengths, computed (gas phase, 298.15 K, bond dissociation enthalpies in kJ/mol, ±2 kJ/mol)

CCCCOC(C)=O + bromine (BrBr) → CC(=O)OCCC(C)Br + hydrogen bromide (Br); broken C-H in CCCCOC(C)=O 414.4, Br-Br in bromine (BrBr) 192.5; formed C-Br in CC(=O)OCCC(C)Br 300.9, H-Br in hydrogen bromide (Br) 364.7; ΔH 606.9 - 665.6 = -58.7 kJ/mol

CC(=O)Oc1c[nH]c(C(N)=O)n1 + methane (C) → CNC(=O)c1nc(OC(C)=O)c[nH]1 + hydrogen ([H][H]); broken N-H in CC(=O)Oc1c[nH]c(C(N)=O)n1 485.9, C-H in methane (C) 438.0; formed N-C in CNC(=O)c1nc(OC(C)=O)c[nH]1 414.6, H-H in hydrogen ([H][H]) 435.4; ΔH 923.9 - 850.0 = 73.9 kJ/mol

CCc1cc(C(C)(C)C)[nH]n1 + hydrogen fluoride (F) → CC(C)(C)F + CCc1cc[nH]n1; broken C-C in CCc1cc(C(C)(C)C)[nH]n1 447.4, F-H in hydrogen fluoride (F) 570.3; formed C-F in CC(C)(C)F 488.6, C-H in CCc1cc[nH]n1 498.0; ΔH 1017.7 - 986.6 = 31.1 kJ/mol